**Computed conformers (gas phase, atoms numbered as in the SMILES, hydrogens last, ±0.1 kcal/mol)**

O=N[C@H](CCl)CCc1ccccc1

conformer,shape,energy above the lowest (kcal/mol)
1,O1-N2-C3-C4 -139°; N2-C3-C4-Cl5 175°; N2-C3-C6-C7 -74°; C3-C6-C7-C8 -65°; C6-C7-C8-C9 -71°,0.00
2,O1-N2-C3-C4 -129°; N2-C3-C4-Cl5 69°; N2-C3-C6-C7 -68°; C3-C6-C7-C8 -178°; C6-C7-C8-C9 91°,0.10
3,O1-N2-C3-C4 5°; N2-C3-C4-Cl5 177°; N2-C3-C6-C7 73°; C3-C6-C7-C8 -178°; C6-C7-C8-C9 -87°,0.33
4,O1-N2-C3-C4 -142°; N2-C3-C4-Cl5 66°; N2-C3-C6-C7 -179°; C3-C6-C7-C8 57°; C6-C7-C8-C9 67°,0.45
5,O1-N2-C3-C4 -130°; N2-C3-C4-Cl5 68°; N2-C3-C6-C7 -151°; C3-C6-C7-C8 -62°; C6-C7-C8-C9 -76°,0.55

CS(=O)(=O)c1nc2ccc(C(=O)O)cc2[nH]1

conformer,shape,energy above the lowest (kcal/mol)
1,C1-S2-C5-N6 -48°; C9-C10-C11-O12 0°; C10-C11-O13-H22 180°,0.00
2,C1-S2-C5-N6 0°; C9-C10-C11-O12 180°; C10-C11-O13-H22 -180°,0.94
3,C1-S2-C5-N6 -51°; C9-C10-C11-O12 160°; C10-C11-O13-H22 -7°,6.11